A distorted molecule, computed positions (Å) and forces (eV/Å, ±0.009). Atoms in the order of the SMILES, hydrogens last

# O=C1NC[C@H]1c1ccc(Cl)cc1

Energy above the relaxed shape: 3.241 eV

atom	x (Å)	y (Å)	z (Å)	Fx (eV/Å)	Fy (eV/Å)	Fz (eV/Å)
O1	-0.380	-0.678	3.013	-1.929	-3.444	1.738
C2	-0.043	0.217	2.363	3.539	3.675	0.237
N3	1.048	1.110	2.607	-6.820	-0.887	-5.699
C4	0.804	1.824	1.355	4.120	-2.199	-1.337
C5	-0.338	0.924	1.086	-2.739	-1.404	-2.202
C6	-0.335	-0.034	-0.165	1.326	3.954	0.661
C7	-0.855	-1.292	-0.093	0.712	0.762	0.078
C8	-0.830	-2.035	-1.280	-4.783	-7.776	8.533
C9	-0.407	-1.663	-2.373	3.736	5.509	-9.156
Cl10	-0.399	-2.596	-3.913	-0.098	0.430	1.377
C11	0.080	-0.272	-2.517	1.717	0.406	0.115
C12	0.238	0.594	-1.372	-5.495	-12.892	-0.329
H13	1.672	1.133	3.245	5.297	0.342	5.235
H14	0.602	2.820	1.428	-0.597	2.701	0.332
H15	1.697	1.667	0.625	-1.484	0.404	0.980
H16	-1.303	1.475	1.106	0.431	-0.481	0.022
H17	-1.148	-1.703	0.880	-0.088	0.133	-0.658
H18	-1.251	-3.163	-1.109	1.071	2.710	-0.800
H19	0.558	0.029	-3.514	-1.055	-0.444	1.500
H20	0.548	1.452	-1.489	3.137	8.499	-0.627